## Enthalpies of isomers of C5H7F3O3S, computed (isolated molecules, 298.15 K, ±0.2 kcal/mol)

| isomer | ΔH relative to the lowest isomer listed (kcal/mol) |
| --- | --- |
| C[S@](=O)[C@@H](O)C(=O)CC(F)(F)F | 0.0 |
| C[S@](=O)[C@H](O)C(=O)CC(F)(F)F | 0.1 |